# Conformers of O/N=C(\O)n1ncnn1, calculated (gas phase, atoms numbered as in the SMILES, hydrogens last, ±0.4 kJ/mol)

conformer: shape | energy above the lowest (kJ/mol)
- 1: H10-O1-N2-C3 -179°; N2-C3-O4-H11 -3°; N2-C3-N5-N6 135°; hydrogen bond O4-H···O1 2.01 Å | 0.00
- 2: H10-O1-N2-C3 179°; N2-C3-O4-H11 0°; N2-C3-N5-N6 -1°; hydrogen bond O4-H···O1 1.99 Å | 0.66
- 3: H10-O1-N2-C3 180°; N2-C3-O4-H11 180°; N2-C3-N5-N6 1°; hydrogen bond O4-H···N9 2.04 Å | 4.01
- 4: H10-O1-N2-C3 -180°; N2-C3-O4-H11 180°; N2-C3-N5-N6 180°; hydrogen bond O4-H···N6 2.04 Å | 5.79
- 5: H10-O1-N2-C3 0°; N2-C3-O4-H11 -180°; N2-C3-N5-N6 0°; hydrogen bond O4-H···N9 2.04 Å | 13.60